**Conformers, computed (gas phase, atoms numbered as in the SMILES, hydrogens last, machine-learned potential, ±0.1 kcal/mol)**

**CC(=O)Nc1ccnc(Br)n1**

conformer,shape,energy above the lowest (kcal/mol)
1,C1-C2-N4-C5 178°; C2-N4-C5-C6 -1°,0.00
2,C1-C2-N4-C5 -1°; C2-N4-C5-C6 -179°,3.38
3,C1-C2-N4-C5 1°; C2-N4-C5-C6 -1°,4.84

**CC(=O)Nc1ccnc(C2CC2)n1**

conformer,shape,energy above the lowest (kcal/mol)
1,C1-C2-N4-C5 177°; C2-N4-C5-C6 1°; N8-C9-C10-C11 -34°,0.00
2,C1-C2-N4-C5 -178°; C2-N4-C5-C6 1°; N8-C9-C10-C11 146°,0.33
3,C1-C2-N4-C5 -180°; C2-N4-C5-C6 1°; N8-C9-C10-C11 145°,0.36
4,C1-C2-N4-C5 0°; C2-N4-C5-C6 -179°; N8-C9-C10-C11 -146°,3.36

**CC(=O)Nc1ccnc(CN)n1**

conformer,shape,energy above the lowest (kcal/mol)
1,C1-C2-N4-C5 -178°; C2-N4-C5-C6 -1°; N8-C9-C10-N11 20°; C9-C10-N11-H21 66°,0.00
2,C1-C2-N4-C5 -179°; C2-N4-C5-C6 0°; N8-C9-C10-N11 113°; C9-C10-N11-H21 55°,0.54
3,C1-C2-N4-C5 -178°; C2-N4-C5-C6 1°; N8-C9-C10-N11 -34°; C9-C10-N11-H21 164°,0.74
4,C1-C2-N4-C5 -178°; C2-N4-C5-C6 0°; N8-C9-C10-N11 -153°; C9-C10-N11-H21 -167°,1.05
5,C1-C2-N4-C5 -2°; C2-N4-C5-C6 179°; N8-C9-C10-N11 -13°; C9-C10-N11-H21 -64°,3.44